Conformers, calculated (isolated molecules, atoms numbered as in the SMILES, hydrogens last, from a machine-learned potential, ±0.1 kcal/mol)

**O=CN(CCCl)Cc1ccc(F)cc1**

conformer,shape,ΔE (kcal/mol)
1,O1-C2-N3-C4 -1°; C2-N3-C4-C5 76°; N3-C4-C5-Cl6 64°; C2-N3-C7-C8 116°; N3-C7-C8-C9 122°,0.00
2,O1-C2-N3-C4 174°; C2-N3-C4-C5 -95°; N3-C4-C5-Cl6 63°; C2-N3-C7-C8 101°; N3-C7-C8-C9 121°,0.37
3,O1-C2-N3-C4 -175°; C2-N3-C4-C5 -109°; N3-C4-C5-Cl6 65°; C2-N3-C7-C8 -101°; N3-C7-C8-C9 67°,0.89
4,O1-C2-N3-C4 1°; C2-N3-C4-C5 -79°; N3-C4-C5-Cl6 -179°; C2-N3-C7-C8 114°; N3-C7-C8-C9 106°,0.93
5,O1-C2-N3-C4 175°; C2-N3-C4-C5 105°; N3-C4-C5-Cl6 177°; C2-N3-C7-C8 96°; N3-C7-C8-C9 -70°,1.17

**CSc1cccc(OC[N+](=O)[O-])c1**

conformer,shape,ΔE (kcal/mol)
1,C1-S2-C3-C4 180°; C6-C7-O8-C9 -9°; C7-O8-C9-N10 79°; O8-C9-N10-O11 -174°,0.00
2,C1-S2-C3-C4 175°; C6-C7-O8-C9 168°; C7-O8-C9-N10 78°; O8-C9-N10-O11 14°,0.01
3,C1-S2-C3-C4 -110°; C6-C7-O8-C9 -172°; C7-O8-C9-N10 -77°; O8-C9-N10-O11 172°,1.03
4,C1-S2-C3-C4 -63°; C6-C7-O8-C9 -173°; C7-O8-C9-N10 -79°; O8-C9-N10-O11 175°,1.30

**CC(C)C[C@@H](C)C[Si](C)(C)[C@@]1(CO)CNCOC1**

conformer,shape,ΔE (kcal/mol)
1,C1-C2-C4-C5 -175°; C2-C4-C5-C6 68°; C4-C5-C7-Si8 84°; C5-C7-Si8-C9 -57°; C7-Si8-C11-C12 32°; Si8 on C11 equatorial; C12 on C11 axial,0.00
2,C1-C2-C4-C5 179°; C2-C4-C5-C6 60°; C4-C5-C7-Si8 85°; C5-C7-Si8-C9 -37°; C7-Si8-C11-C12 -158°; Si8 on C11 equatorial; C12 on C11 axial,0.67
3,C1-C2-C4-C5 -178°; C2-C4-C5-C6 61°; C4-C5-C7-Si8 -52°; C5-C7-Si8-C9 79°; C7-Si8-C11-C12 43°; Si8 on C11 equatorial; C12 on C11 axial,2.36
4,C1-C2-C4-C5 -54°; C2-C4-C5-C6 179°; C4-C5-C7-Si8 172°; C5-C7-Si8-C9 90°; C7-Si8-C11-C12 -172°; Si8 on C11 equatorial; C12 on C11 axial; hydrogen bond N15-H···O13 2.21 Å,2.81
5,C1-C2-C4-C5 63°; C2-C4-C5-C6 -81°; C4-C5-C7-Si8 157°; C5-C7-Si8-C9 47°; C7-Si8-C11-C12 -80°; Si8 on C11 equatorial; C12 on C11 axial,3.71